**Conformers, calculated (isolated molecules, atoms numbered as in the SMILES, hydrogens last, ±0.4 kJ/mol)**

CC(=O)[C@H]1C[C@@H](C)[C@@H]1C(C)(C)C:

conformer,shape,relative energy (kJ/mol)
1,C1-C2-C4-C5 85°; C6-C8-C9-C10 -54°,0.00
2,C1-C2-C4-C5 120°; C6-C8-C9-C10 -175°,0.36
3,C1-C2-C4-C5 176°; C6-C8-C9-C10 -52°,3.04
4,C1-C2-C4-C5 -33°; C6-C8-C9-C10 60°,3.96

CC(=O)[C@H]1C[C@H](C)[C@H]2C[C@H](F)c3c(/C=N/O)cnnc3[C@H]2C1:

conformer,shape,relative energy (kJ/mol)
1,C1-C2-C4-C5 164°; C12-C13-C14-N15 -179°; C14-N15-O16-H38 -180°; C2 on C4 axial; C7 on C6 equatorial; C9 on C8 equatorial; C20 on C21 axial,0.00
2,C1-C2-C4-C5 64°; C12-C13-C14-N15 164°; C14-N15-O16-H38 179°; C2 on C4 equatorial; C7 on C6 axial; C9 on C8 axial; C20 on C21 equatorial,7.00
3,C1-C2-C4-C5 92°; C12-C13-C14-N15 -1°; C14-N15-O16-H38 178°; C2 on C4 equatorial; C7 on C6 axial; C9 on C8 axial; C20 on C21 equatorial,9.79
4,C1-C2-C4-C5 -85°; C12-C13-C14-N15 169°; C14-N15-O16-H38 -179°; C2 on C4 equatorial; C7 on C6 axial; C9 on C8 axial; C20 on C21 equatorial,10.69
5,C1-C2-C4-C5 63°; C12-C13-C14-N15 -4°; C14-N15-O16-H38 177°; C2 on C4 equatorial; C7 on C6 axial; C9 on C8 axial; C20 on C21 equatorial,11.51

CC(=O)[C@H]1C[C@H](C)[C@H]2C[C@@H](F)c3c(/C=N/O)cnnc3[C@H]2C1:

conformer,shape,relative energy (kJ/mol)
1,C1-C2-C4-C5 170°; C12-C13-C14-N15 177°; C14-N15-O16-H38 179°; C2 on C4 equatorial; C7 on C6 axial; C9 on C8 axial; C20 on C21 equatorial,0.00
2,C1-C2-C4-C5 98°; C12-C13-C14-N15 -178°; C14-N15-O16-H38 180°; C2 on C4 equatorial; C7 on C6 axial; C9 on C8 axial; C20 on C21 equatorial,0.58
3,C1-C2-C4-C5 -86°; C12-C13-C14-N15 -172°; C14-N15-O16-H38 -180°; C2 on C4 equatorial; C7 on C6 axial; C9 on C8 axial; C20 on C21 equatorial,4.53
4,C1-C2-C4-C5 154°; C12-C13-C14-N15 -27°; C14-N15-O16-H38 -178°; C2 on C4 equatorial; C7 on C6 axial; C9 on C8 axial; C20 on C21 equatorial,6.67
5,C1-C2-C4-C5 89°; C12-C13-C14-N15 -26°; C14-N15-O16-H38 -178°; C2 on C4 equatorial; C7 on C6 axial; C9 on C8 axial; C20 on C21 equatorial,7.79

CC(=O)[C@H]1C[C@H](C)[C@H]2C[C@@H](F)c3c(/C=N/O)cnnc3[C@@H]2C1:

conformer,shape,relative energy (kJ/mol)
1,C1-C2-C4-C5 -175°; C12-C13-C14-N15 176°; C14-N15-O16-H38 179°; C2 on C4 axial; C7 on C6 equatorial; C9 on C8 equatorial; C20 on C21 equatorial,0.00
2,C1-C2-C4-C5 54°; C12-C13-C14-N15 180°; C14-N15-O16-H38 180°; C2 on C4 axial; C7 on C6 equatorial; C9 on C8 equatorial; C20 on C21 equatorial,6.08
3,C1-C2-C4-C5 -174°; C12-C13-C14-N15 -24°; C14-N15-O16-H38 -178°; C2 on C4 axial; C7 on C6 equatorial; C9 on C8 equatorial; C20 on C21 equatorial,7.22
4,C1-C2-C4-C5 54°; C12-C13-C14-N15 -24°; C14-N15-O16-H38 -178°; C2 on C4 axial; C7 on C6 equatorial; C9 on C8 equatorial; C20 on C21 equatorial,13.21